Reaction thermochemistry (calculated, gas phase, 298.15 K, machine-learned potential, ±3 kJ/mol)

| reaction | type | heat of reaction (kJ/mol) |
| --- | --- | --- |
| O=C(NCS)c1cccc(-c2ccccc2)c1 + nitric acid (O[N+](=O)[O-]) -> O=C(NCS)c1cc(-c2ccccc2)ccc1[N+](=O)[O-] + water (O) | nitration of the aromatic ring with nitric acid | -104 |
| O=C(NCS)c1cccc(-c2ccccc2)c1 + chlorine (ClCl) -> O=C(NCS)c1cccc(-c2ccccc2Cl)c1 + hydrogen chloride (Cl) | chlorination of the aromatic ring | -116 |
| O=C(NCS)c1cccc(Br)c1 + chlorine (ClCl) -> O=C(NCS)c1cc(Cl)cc(Br)c1 + hydrogen chloride (Cl) | chlorination of the aromatic ring | -118 |
| O=C(NCS)c1cccc(Br)c1 + methane (C) -> Cc1cccc(Br)c1 + O=CNCS | exchange of groups with methane | 35 |
| O=C(NCS)c1cccc(C(F)(F)F)c1 + water (O) -> NCS + O=C(O)c1cccc(C(F)(F)F)c1 | hydrolysis of the C(=O)-N bond | 21 |
| O=C(NCS)c1cccc(C(F)(F)F)c1 + methane (C) -> Cc1cccc(C(=O)NCS)c1 + fluoroform (FC(F)F) | exchange of groups with methane | 19 |
| O=C(NCS)c1cccc(Cl)c1 + chlorine (ClCl) -> O=C(NC(S)Cl)c1cccc(Cl)c1 + hydrogen chloride (Cl) | chlorination of a saturated carbon | -110 |
| O=C(NCS)c1cccc(Cl)c1 + chlorine (ClCl) -> O=C(NCS)c1cccc(Cl)c1Cl + hydrogen chloride (Cl) | chlorination of the aromatic ring | -101 |